Computed electron affinities of radicals (gas phase, 298.15 K, from a machine-learned potential, ±0.02 eV)

| radical | anion | electron affinity (eV) |
| --- | --- | --- |
| FCC1=N[N]CC1 | FCC1=N[N-]CC1 | 1.567 |
| Fc1ccc(C2=N[N]CC2)cc1 | Fc1ccc(C2=N[N-]CC2)cc1 | 1.626 |
| N#C[CH]C1=NNCC1 | N#C[CH-]C1=NNCC1 | 1.793 |
| N#CCC1=N[N]CC1 | N#CCC1=N[N-]CC1 | 1.649 |
| N#Cc1ccc(C2=N[N]CC2)cc1 | N#Cc1ccc(C2=N[N-]CC2)cc1 | 2.236 |
| [NH]CC1=NNCC1 | [NH-]CC1=NNCC1 | 1.057 |
| NCC1=N[N]CC1 | NCC1=N[N-]CC1 | 1.171 |
| [NH]c1ccc(C2=NNCC2)cc1 | [NH-]c1ccc(C2=NNCC2)cc1 | 1.867 |
| Nc1ccc(C2=N[N]CC2)cc1 | Nc1ccc(C2=N[N-]CC2)cc1 | 1.313 |